Heats of reaction (computed, gas phase, 298.15 K, from a machine-learned potential, ±0.9 kcal/mol)

reaction: heat of reaction (kcal/mol)
CN(C)c1ccc2ccc(CN)cc2n1 + chlorine, ClCl ⇌ CN(C)c1ccc2ccc(C(N)Cl)cc2n1 + hydrogen chloride, Cl: -34.3
CN(C)c1ccc2ccc(CN)nc2c1 + chlorine, ClCl ⇌ CN(C)c1ccc2c(Cl)cc(CN)nc2c1 + hydrogen chloride, Cl: -29.9